Calculated geometry and vibrations (gas phase, Å, at the energy minimum):

**COC(CC(=O)O)(CC(C)C)OC, C9H18O4**

31
C9H18O4
C -1.6396 -0.0367 2.2990
O -1.4241 -0.8071 1.1233
C 2.0327 0.1913 -0.1545
C -1.7557 -1.8312 -1.5649
C 1.9038 1.4451 -1.0117
O -1.8913 -2.0119 -2.7444
H 1.0471 -0.9109 1.4006
C -0.5315 -0.2381 0.1591
C -0.4696 -1.2579 -0.9837
O -0.9757 1.0286 -0.2316
H -2.5064 -0.4663 2.7915
H 4.1822 0.3806 0.0453
H -0.7813 -0.0959 2.9673
H 2.8061 1.5843 -1.6071
H -2.4349 -1.8674 0.1865
H -2.4615 2.1329 -1.0190
H -1.8370 1.0039 2.0475
H 1.7759 2.3247 -0.3787
H 0.1004 -2.1150 -0.6172
H -3.0011 0.5603 -0.3973
H -2.1159 0.6587 -1.9379
H 2.1207 -0.6751 -0.8157
O -2.7030 -2.1932 -0.6918
H 0.7734 0.8300 1.4577
C 0.8460 -0.0295 0.7870
H 0.0821 -0.8261 -1.8137
H 1.0504 1.4023 -1.6839
C 3.3064 0.2619 0.6823
C -2.2091 1.0805 -0.9366
H 3.4415 -0.6388 1.2815
H 3.2690 1.1160 1.3612

Frequencies (harmonic, cm-1): 56, 70, 85, 99, 105, 126, 136, 183, 207, 229, 237, 251, 262, 286, 310, 341, 364, 386, 408, 430, 468, 559, 610, 644, 710, 768, 789, 840, 865, 903, 910, 937, 977, 981, 1024, 1051, 1093, 1124, 1152, 1179, 1183, 1188, 1202, 1209, 1228, 1244, 1250, 1288, 1322, 1339, 1367, 1383, 1402, 1409, 1428, 1450, 1458, 1475, 1476, 1485, 1492, 1499, 1507, 1511, 1512, 1515, 1522, 1528, 1830, 3027, 3029, 3033, 3035, 3037, 3044, 3057, 3085, 3101, 3107, 3110, 3114, 3121, 3134, 3146, 3151, 3152, 3562
Zero-point energy: 711.2 kJ/mol
Entropy at 298.15 K (vibrations below 60 cm^-1 counted as 60): 512.0 J/(mol K)
Rotational constants (GHz): 1.062, 0.541, 0.471

**CCC(=O)/C=C/C(C)(C)C, C9H16O**

26
C9H16O
H 2.5481 -1.2781 3.6577
H -0.5870 -1.8645 -2.1572
C 1.7216 0.0744 1.3840
H -0.8230 -0.3931 0.5688
C -1.4086 -1.1669 -1.9940
H -2.0785 -1.5960 -1.2476
H 0.0343 0.1795 2.6727
C -0.8832 0.1983 -1.5381
H 0.4219 1.7510 -2.3147
C -2.0696 1.1434 -1.3226
C 0.8936 -0.4791 2.5259
H -0.5091 0.8890 -3.5407
H -2.6188 1.2743 -2.2557
H 1.0724 -1.0342 4.6004
H 0.4829 -1.4416 2.2118
C -0.1899 0.0112 -0.2166
H -1.9634 -1.0635 -2.9272
H -2.7582 0.7428 -0.5775
H 0.8877 0.1140 -2.7928
H 1.7578 0.6923 -0.6845
O 2.8990 0.3447 1.5338
C 0.0396 0.7726 -2.6056
H 2.0788 0.3416 4.1322
C 1.6939 -0.6222 3.8074
H -1.7303 2.1218 -0.9832
C 1.0883 0.2881 0.0634

Frequencies (harmonic, cm-1): 39, 65, 104, 112, 155, 218, 227, 234, 274, 284, 305, 317, 341, 384, 421, 478, 520, 566, 642, 784, 791, 796, 877, 948, 949, 962, 964, 1013, 1015, 1050, 1052, 1095, 1101, 1206, 1237, 1244, 1289, 1299, 1315, 1341, 1393, 1398, 1404, 1422, 1429, 1470, 1486, 1492, 1494, 1500, 1508, 1511, 1511, 1526, 1688, 1733, 3026, 3028, 3034, 3036, 3056, 3074, 3103, 3106, 3109, 3110, 3114, 3115, 3132, 3134, 3140, 3187
Zero-point energy: 607.0 kJ/mol
Entropy at 298.15 K (vibrations below 60 cm^-1 counted as 60): 452.0 J/(mol K)
Rotational constants (GHz): 2.643, 0.578, 0.532

**CC(=O)CNC(=O)[C@@H](N)c1ccco1, C9H12N2O3**

26
C9H12N2O3
O -1.8809 3.1352 0.4349
H 0.6836 2.9784 -0.5000
H 0.5182 -2.5951 -0.1310
C -2.7762 1.0929 0.5576
C 0.0475 -0.0445 0.7344
H -4.8911 1.8670 0.4301
C 2.4977 -2.2853 -0.8740
H 1.5637 0.0376 -0.6318
O -0.6016 -0.7051 1.5310
H 3.7987 -3.8300 -1.5515
N 0.5783 1.9772 -0.5885
C -3.8329 2.0559 0.4505
H -3.6042 4.2718 0.2941
O 2.9818 -1.4421 -1.5955
C 1.3747 -1.9493 0.0808
H 2.1498 -4.3731 -1.1598
C 2.9663 -3.7137 -0.8656
H 0.0393 1.8222 -1.4324
H -2.8575 0.0277 0.6676
H 3.2691 -4.0027 0.1407
H 1.6869 -2.1969 1.0998
C -1.6178 1.7979 0.5412
C -3.2345 3.2675 0.3812
H 0.2841 1.9124 1.4561
N 1.0185 -0.5672 -0.0351
C -0.1614 1.4613 0.5651

Frequencies (harmonic, cm-1): 7, 20, 39, 50, 76, 88, 147, 154, 196, 244, 261, 266, 308, 385, 422, 463, 516, 570, 608, 609, 663, 677, 731, 748, 809, 838, 847, 865, 886, 900, 919, 944, 967, 1013, 1032, 1092, 1099, 1123, 1164, 1171, 1195, 1210, 1220, 1242, 1255, 1257, 1324, 1383, 1400, 1412, 1419, 1473, 1486, 1492, 1546, 1550, 1635, 1669, 1734, 1782, 3027, 3042, 3048, 3056, 3119, 3168, 3262, 3284, 3293, 3500, 3579, 3590
Zero-point energy: 547.7 kJ/mol
Entropy at 298.15 K (vibrations below 60 cm^-1 counted as 60): 507.4 J/(mol K)
Rotational constants (GHz): 1.983, 0.290, 0.268

**N#Cc1cccc(NC(=O)CF)c1, C9H7FN2O**

20
C9H7FN2O
C -1.8330 -0.5383 2.1982
C 0.6295 0.7638 -2.1707
H -3.3459 0.2691 0.9222
H 1.8021 -0.0418 -0.7577
H 1.4434 -0.8368 1.3510
H -2.4983 -0.7418 3.0234
H 1.7204 0.2969 -3.9399
C 0.0362 -1.4346 3.5093
C -2.2977 0.0270 1.0206
O -0.4337 1.1507 -2.6113
F 3.0033 0.4082 -2.3870
C 0.3950 -0.5904 1.2502
C -0.0865 -0.0189 0.0740
C -0.4763 -0.8471 2.3046
H -1.8110 0.7302 -0.9557
H 2.0232 1.9250 -3.2871
C 1.8711 0.8787 -3.0338
C -1.4426 0.2914 -0.0442
N 0.8472 0.2162 -0.9469
N 0.4536 -1.9076 4.4805

Frequencies (harmonic, cm-1): 31, 70, 98, 110, 142, 166, 236, 252, 325, 386, 464, 476, 486, 513, 564, 566, 621, 642, 679, 698, 782, 814, 889, 909, 939, 1004, 1009, 1021, 1039, 1080, 1114, 1183, 1192, 1264, 1267, 1286, 1340, 1349, 1392, 1449, 1491, 1528, 1593, 1635, 1659, 1768, 2282, 3090, 3153, 3188, 3201, 3220, 3254, 3612
Zero-point energy: 385.9 kJ/mol
Entropy at 298.15 K (vibrations below 60 cm^-1 counted as 60): 445.5 J/(mol K)
Rotational constants (GHz): 1.640, 0.406, 0.326